Torsional profiles of N=C/C=C/C=O, calculated (isolated molecules, the rest relaxed at each angle, atoms numbered as in the SMILES, hydrogens last, from a machine-learned potential, ±0.4 kJ/mol)

N1-C2-C3-C4 angle (degrees)	energy (kJ/mol)
0	12
30	11
60	15
90	22
120	18
150	5
180	0
210	5
240	18
270	22
300	15
330	11